Calculated heats of reaction (isolated molecules, 298.15 K, machine-learned potential, ±0.6 kcal/mol)

| reaction | reaction enthalpy (kcal/mol) | Gibbs energy of reaction (kcal/mol) |
| --- | --- | --- |
| SCC=COc1ccccc1 + O (water) = OC(CS)COc1ccccc1 | -10.7 | 1.3 |
| SCC=COc1ccccc1 + Br (hydrogen bromide) = SCC(Br)COc1ccccc1 | -15.9 | -4.7 |
| CC1NCC(N(C)C)N1 + ClCl (chlorine) = CC1NC(Cl)C(N(C)C)N1 + Cl (hydrogen chloride) | -33.5 | -33.1 |
| CC1NCC(N(C)C)N1 + ClCl (chlorine) = CN(C)C1CNC(CCl)N1 + Cl (hydrogen chloride) | -29.1 | -28.4 |
| C#Cc1cc(CO)ccn1 + [H][H] (hydrogen) = C=Cc1cc(CO)ccn1 | -44.1 | -35.2 |
| C#Cc1cc(CO)ccn1 + C (methane) = C#C (acetylene) + Cc1cc(CO)ccn1 | 4.7 | 3.9 |